Effects of one substituent (calculated, gas phase, 298.15 K, machine-learned potential, ±0.02 eV):

**Bond dissociation enthalpy**

substituent	molecule	product	bond dissociation enthalpy (eV)
carboxy	CC(=O)C[SiH2]C(=O)O	CC(=O)C[SiH]C(=O)O + [H]	3.990
H	CC(=O)C[SiH3]	CC(=O)C[SiH2] + [H]	3.996
2-hydroxyethyl	CC(=O)C[SiH2]CCO	CC(=O)C[SiH]CCO + [H]	4.018
methyl	C[SiH2]CC(C)=O	C[SiH]CC(C)=O + [H]	4.027
fluoro	CC(=O)C[SiH2]F	CC(=O)C[SiH]F + [H]	4.105

substituent	molecule	product	bond dissociation enthalpy (eV)
carboxy	CC(C)C(NC(=O)c1ccccc1)C(=O)O	CC(C)C(NC(=O)c1c[c]ccc1)C(=O)O + [H]	4.877
vinyl	C=CC(NC(=O)c1ccccc1)C(C)C	C=CC(NC(=O)c1c[c]ccc1)C(C)C + [H]	4.889
H	CC(C)CNC(=O)c1ccccc1	CC(C)CNC(=O)c1c[c]ccc1 + [H]	4.889
tert-butyl	CC(C)C(NC(=O)c1ccccc1)C(C)(C)C	CC(C)C(NC(=O)c1c[c]ccc1)C(C)(C)C + [H]	4.889
cyano	CC(C)C(C#N)NC(=O)c1ccccc1	CC(C)C(C#N)NC(=O)c1c[c]ccc1 + [H]	4.903

**Proton affinity**

substituent	molecule	product	proton affinity (eV)
hydroxy	CCCOC(=O)C(O)O	CCC[OH+]C(=O)C(O)O	7.930
methyl	CCCOC(=O)C(C)O	CCC[OH+]C(=O)C(C)O	8.116
ethyl	CCCOC(=O)C(O)CC	CCC[OH+]C(=O)C(O)CC	8.159
isopropyl	CCCOC(=O)C(O)C(C)C	CCC[OH+]C(=O)C(O)C(C)C	8.170
tert-butyl	CCCOC(=O)C(O)C(C)(C)C	CCC[OH+]C(=O)C(O)C(C)(C)C	8.282